## Calculated addition of bromine to the C=C bond with BrBr by substituent (gas phase, 298.15 K, from a machine-learned potential, ±0.6 kcal/mol)

substituent: molecule, product, reaction enthalpy (kcal/mol)
- methoxymethyl: COCC1C=C(C(F)F)C1, COCC1CC(Br)(C(F)F)C1Br, -34.3
- 4-chlorophenyl: FC(F)C1=CC(c2ccc(Cl)cc2)C1, FC(F)C1(Br)CC(c2ccc(Cl)cc2)C1Br, -33.1
- H: FC(F)C1=CCC1, FC(F)C1(Br)CCC1Br, -32.4
- cyanomethyl: N#CCC1C=C(C(F)F)C1, N#CCC1CC(Br)(C(F)F)C1Br, -32.4
- mercapto: FC(F)C1=CC(S)C1, FC(F)C1(Br)CC(S)C1Br, -32.3